# Enthalpies of homolysis of CC(=O)Cc1cccc(Br)c1, computed (gas phase, 298.15 K, from a machine-learned potential, ±2 kJ/mol)

bond: radicals formed | enthalpy of homolysis (kJ/mol)
C-C: C[C]=O (acetyl radical) + [CH2]c1cccc(Br)c1 | 297
C-Br: CC(=O)Cc1c[c]ccc1 + [Br] (bromine atom) | 343
C-H: CC(=O)[CH]c1cccc(Br)c1 + [H] (hydrogen atom) | 352
C-C: [CH3] (methyl radical) + O=[C]Cc1cccc(Br)c1 | 356
C-H: [CH2]C(=O)Cc1cccc(Br)c1 + [H] (hydrogen atom) | 403
C-C: [CH2]C(C)=O + Brc1c[c]ccc1 | 406
C-H: CC(=O)Cc1c[c]cc(Br)c1 + [H] (hydrogen atom) | 472
C-H: CC(=O)Cc1[c]ccc(Br)c1 + [H] (hydrogen atom) | 475
C-H: CC(=O)Cc1[c]c(Br)ccc1 + [H] (hydrogen atom) | 477
C-H: CC(=O)Cc1cc[c]c(Br)c1 + [H] (hydrogen atom) | 478